Calculated conformers of CC(C)[C@]12CCCN[C@]1(C#N)[C@H](CO)C[C@@H]2/C=N/[C@@H]1OC[C@H]1C (gas phase, atoms numbered as in the SMILES, hydrogens last, from a machine-learned potential, ±0.4 kJ/mol)

conformer	shape	relative energy (kJ/mol)
1	C1-C2-C4-C5 -42°; C9-C12-C13-O14 60°; C12-C13-O14-H41 -66°; C15-C16-C17-N18 -12°; C17-N18-C19-O20 -5°; C2 on C4 axial; C16 on C4 equatorial; C10 on C9 axial; C12 on C9 equatorial; hydrogen bond O14-H···N8 2.19 Å	0.0
2	C1-C2-C4-C5 83°; C9-C12-C13-O14 174°; C12-C13-O14-H41 -64°; C15-C16-C17-N18 131°; C17-N18-C19-O20 -5°; C2 on C4 axial; C16 on C4 equatorial; C10 on C9 axial; C12 on C9 equatorial	11.0
3	C1-C2-C4-C5 -161°; C9-C12-C13-O14 83°; C12-C13-O14-H41 -173°; C15-C16-C17-N18 7°; C17-N18-C19-O20 -2°; C2 on C4 axial; C16 on C4 equatorial; C10 on C9 axial; C12 on C9 equatorial	12.5
4	C1-C2-C4-C5 -42°; C9-C12-C13-O14 59°; C12-C13-O14-H41 -65°; C15-C16-C17-N18 133°; C17-N18-C19-O20 -119°; C2 on C4 axial; C16 on C4 equatorial; C10 on C9 axial; C12 on C9 equatorial; hydrogen bond O14-H···N8 2.17 Å	16.2
5	C1-C2-C4-C5 -43°; C9-C12-C13-O14 68°; C12-C13-O14-H41 -179°; C15-C16-C17-N18 139°; C17-N18-C19-O20 -109°; C2 on C4 axial; C16 on C4 equatorial; C10 on C9 axial; C12 on C9 equatorial	22.6